Computed vibrations (isolated molecules, harmonic)

**CC(=O)/C(=C/C(F)(F)F)C1CC1, C8H9F3O**

Frequencies (harmonic, cm-1): 38, 56, 72, 114, 133, 138, 176, 205, 248, 317, 365, 408, 483, 484, 540, 570, 598, 646, 691, 756, 807, 826, 860, 893, 917, 948, 994, 1043, 1046, 1066, 1099, 1127, 1129, 1174, 1190, 1208, 1226, 1264, 1306, 1346, 1396, 1432, 1472, 1476, 1482, 1518, 1702, 1762, 3050, 3123, 3141, 3152, 3163, 3170, 3199, 3233, 3257
Zero-point energy: 414 kJ/mol
Entropy at 298.15 K (vibrations below 60 cm^-1 counted as 60): 458.2 J/(mol K)
Rotational constants (GHz): 1.337, 0.681, 0.518

**CC(=O)/C(=C/N(C)C)C1CC1, C9H15NO**

Frequencies (harmonic, cm-1): 52, 56, 71, 110, 132, 147, 157, 180, 191, 232, 308, 335, 346, 389, 461, 476, 551, 608, 633, 766, 813, 835, 863, 920, 942, 976, 983, 1041, 1058, 1061, 1086, 1092, 1110, 1134, 1140, 1159, 1172, 1209, 1224, 1259, 1309, 1358, 1392, 1431, 1451, 1456, 1469, 1470, 1475, 1486, 1494, 1499, 1512, 1514, 1537, 1639, 1728, 3009, 3018, 3049, 3072, 3078, 3116, 3120, 3138, 3145, 3148, 3161, 3163, 3185, 3226, 3239
Zero-point energy: 594 kJ/mol
Entropy at 298.15 K (vibrations below 60 cm^-1 counted as 60): 469.7 J/(mol K)
Rotational constants (GHz): 1.454, 0.852, 0.586

**CC(=O)/C(=C/S)C1CC1, C7H10OS**

Frequencies (harmonic, cm-1): 64, 70, 156, 162, 170, 186, 251, 316, 353, 394, 436, 496, 608, 622, 693, 793, 819, 852, 869, 882, 936, 967, 989, 1043, 1062, 1066, 1085, 1125, 1142, 1203, 1227, 1272, 1335, 1390, 1428, 1474, 1483, 1492, 1515, 1622, 1726, 2712, 3048, 3121, 3138, 3144, 3159, 3164, 3196, 3228, 3251
Zero-point energy: 400 kJ/mol
Entropy at 298.15 K (vibrations below 60 cm^-1 counted as 60): 412.6 J/(mol K)
Rotational constants (GHz): 1.694, 1.139, 0.718

**CC(=O)/C(=C\S)C1CC1, C7H10OS**

Frequencies (harmonic, cm-1): 56, 78, 140, 166, 185, 220, 307, 319, 404, 418, 485, 486, 554, 651, 686, 791, 824, 850, 875, 907, 940, 959, 1005, 1044, 1056, 1075, 1089, 1140, 1165, 1206, 1221, 1260, 1352, 1394, 1417, 1469, 1471, 1484, 1514, 1581, 1702, 2618, 3049, 3120, 3138, 3141, 3152, 3166, 3170, 3230, 3244
Zero-point energy: 401 kJ/mol
Entropy at 298.15 K (vibrations below 60 cm^-1 counted as 60): 407.9 J/(mol K)
Rotational constants (GHz): 1.823, 1.074, 0.709

**CC(=O)/C(=C\c1ccc(F)cc1)C1CC1, C13H13FO**

Frequencies (harmonic, cm-1): 37, 49, 75, 76, 107, 146, 163, 175, 216, 246, 289, 326, 392, 418, 423, 439, 481, 525, 543, 634, 643, 676, 705, 740, 777, 795, 831, 834, 844, 855, 874, 918, 932, 965, 977, 984, 1014, 1033, 1054, 1070, 1087, 1116, 1131, 1175, 1181, 1207, 1215, 1227, 1257, 1268, 1317, 1331, 1377, 1396, 1411, 1444, 1467, 1472, 1479, 1512, 1550, 1632, 1655, 1677, 1748, 3040, 3116, 3137, 3145, 3155, 3160, 3164, 3182, 3196, 3216, 3217, 3234, 3255
Zero-point energy: 591 kJ/mol
Entropy at 298.15 K (vibrations below 60 cm^-1 counted as 60): 495.5 J/(mol K)
Rotational constants (GHz): 1.573, 0.294, 0.271

**CC(=O)/C=C(\C1CC1)S(C)(=O)=O, C8H12O3S**

Frequencies (harmonic, cm-1): 24, 44, 104, 121, 136, 149, 182, 201, 222, 259, 272, 288, 334, 352, 460, 468, 534, 574, 589, 635, 704, 770, 798, 848, 854, 882, 907, 940, 973, 977, 994, 1022, 1046, 1065, 1103, 1147, 1162, 1198, 1214, 1220, 1240, 1349, 1355, 1374, 1394, 1430, 1456, 1467, 1468, 1473, 1483, 1507, 1648, 1750, 3043, 3063, 3112, 3156, 3160, 3168, 3169, 3182, 3184, 3219, 3251, 3262
Zero-point energy: 503 kJ/mol
Entropy at 298.15 K (vibrations below 60 cm^-1 counted as 60): 473.7 J/(mol K)
Rotational constants (GHz): 1.150, 0.640, 0.473